Reaction energies (calculated, gas phase, 298.15 K, ±3 kJ/mol)

| reaction | reaction enthalpy (kJ/mol) | ΔG (kJ/mol) |
| --- | --- | --- |
| CC(=O)OCNOC(C)=O + water (O) -> acetic acid (CC(=O)O) + CC(=O)ONCO | 16 | 9 |
| CC(=O)OCNOC(C)=O + chlorine (ClCl) -> CC(=O)OCNOC(=O)CCl + hydrogen chloride (Cl) | -90 | -85 |
| CC(=O)ONCB(O)O + methane (C) -> ethane (CC) + O=CONCB(O)O | 44 | 43 |
| CC(=O)ONCB(O)O + chlorine (ClCl) -> O=C(CCl)ONCB(O)O + hydrogen chloride (Cl) | -91 | -87 |
| CC(=O)ONCBr + methane (C) -> ethane (CC) + O=CONCBr | 46 | 45 |
| CC(=O)ONCC(C)C + methane (C) -> ethane (CC) + CCCNOC(C)=O | 19 | 14 |
| CC(=O)ONCC(C)C + chlorine (ClCl) -> CC(=O)ONCC(C)CCl + hydrogen chloride (Cl) | -118 | -116 |
| CC(=O)ONCC(F)(F)F + chlorine (ClCl) -> CC(=O)ONC(Cl)C(F)(F)F + hydrogen chloride (Cl) | -112 | -109 |
| CC(=O)ONCC(F)(F)F + chlorine (ClCl) -> O=C(CCl)ONCC(F)(F)F + hydrogen chloride (Cl) | -92 | -87 |
| CC(=O)ONCC(N)=O + methane (C) -> CCNOC(C)=O + formamide (NC=O) | 38 | 27 |
| CC(=O)ONCC(N)=O + methane (C) -> acetamide (CC(N)=O) + CNOC(C)=O | 21 | 6 |
| CC(=O)ONCC1CC1 + methane (C) -> ethane (CC) + O=CONCC1CC1 | 47 | 46 |
| CC(=O)ONCC1CC1 + chlorine (ClCl) -> CC(=O)ONC(Cl)C1CC1 + hydrogen chloride (Cl) | -138 | -133 |
| CC(=O)ONCC1CCC1 + hydrogen ([H][H]) -> CCCCCNOC(C)=O | -141 | -112 |
| CC(=O)ONCC1CO1 + methane (C) -> ethane (CC) + O=CONCC1CO1 | 47 | 44 |
| CC(=O)ONCC1CO1 + water (O) -> CC(=O)ONCC(O)CO | -101 | -55 |
| CC(=O)ONCC=O + methanol (CO) -> COC(O)CNOC(C)=O | -57 | -1 |
| CC(=O)ONCC=O + hydrogen ([H][H]) -> CC(=O)ONCCO | -89 | -46 |
| CC(=O)ONCCC(=O)O + methanol (CO) -> COC(=O)CCNOC(C)=O + water (O) | -17 | -15 |
| CC(=O)ONCCC(=O)O + chlorine (ClCl) -> CC(=O)ONC(Cl)CC(=O)O + hydrogen chloride (Cl) | -130 | -130 |
| CC(=O)ONCCCO -> CC(=O)ONCCC=O + hydrogen ([H][H]) | 79 | 37 |
| CC(=O)ONCCCO + methane (C) -> CCNOC(C)=O + ethanol (CCO) | 18 | 2 |